# Geometry (computed, isolated molecules, Å, at the energy minimum)

44
C15H21N3O4S
O 0.01 -0.29 0.59
C 0.51 1.92 -0.22
H -1.44 0.79 6.74
S -0.77 1.70 2.21
H 0.67 -0.90 2.73
H -0.31 2.10 -3.14
C 0.23 -0.49 3.63
C 0.10 -1.36 -3.01
N 0.41 -1.18 4.75
C 1.73 1.52 -3.09
H -1.37 -1.47 -1.41
H -0.27 -2.40 -4.88
C -0.12 1.03 -1.31
H 2.37 0.68 -2.86
H -0.30 -3.45 -3.46
H 0.08 -2.43 -1.12
O 0.78 -2.41 7.06
N -1.12 1.15 4.72
H 1.37 0.93 1.54
H 2.09 2.39 -2.54
C 0.41 1.01 1.03
H 0.14 0.08 -4.61
H 1.55 2.13 -0.42
H -1.92 2.20 -1.40
H -0.03 2.86 -0.09
H -1.66 -2.37 -3.79
H 1.83 1.75 -4.15
C 0.33 -0.33 -0.79
H 1.18 -1.49 -3.08
C -0.52 0.70 3.62
C -0.57 -2.46 -3.83
H 2.02 -1.22 -0.50
H -2.19 0.53 -1.87
C -0.26 0.02 -3.59
O 1.75 -0.39 -0.90
O -0.59 -1.05 8.06
C -0.18 -0.70 5.83
H -1.99 0.94 -0.17
C -0.96 0.44 5.84
C -1.65 1.17 -1.18
C -0.29 -1.49 -1.53
C 0.26 1.23 -2.79
H -1.34 0.08 -3.69
N 0.02 -1.46 7.08
SMILES: C[C@H]1C[C@H](C)[C@]2(C)C[C@@H](Sc3cnc([N+](=O)[O-])cn3)O[C@@]2(O)C1

44
C19H22N2O
C 4.46 1.55 -0.74
O 0.63 -1.72 -0.03
C 5.79 -0.53 -0.74
H -3.17 0.38 -2.59
H -2.53 -1.99 -0.82
H 6.69 0.06 -0.86
H -5.54 1.74 1.40
C 3.44 -2.02 -0.43
H 3.13 3.22 -0.74
H 6.80 -2.41 -0.72
H -0.02 1.31 -0.42
C -3.24 -0.00 -1.58
C -3.44 -0.17 1.47
H -4.06 -0.91 0.97
H -0.06 -0.15 2.31
H -5.02 2.56 -0.07
H -3.08 1.94 1.36
N 2.09 1.45 -0.52
C 3.35 -0.61 -0.50
H -1.80 -1.62 1.41
H -4.26 -0.33 -1.41
C -1.62 -0.09 -0.10
C 3.24 2.15 -0.67
C -3.56 1.17 0.74
C -4.99 1.61 0.47
H 2.53 -2.59 -0.30
C 4.66 -2.64 -0.51
H -1.15 1.23 2.31
H -1.45 -0.14 3.39
H -2.30 1.91 -0.90
C -2.16 -1.04 -1.20
C 0.78 -0.52 -0.24
C -1.95 -0.55 1.33
N -0.25 0.34 -0.31
C -1.10 0.14 2.39
C 2.13 0.14 -0.43
C -2.69 0.97 -0.50
C 4.55 0.14 -0.66
H 5.36 2.14 -0.86
H -5.53 0.87 -0.13
H -1.43 -1.24 -1.98
H -3.76 -0.12 2.51
C 5.84 -1.90 -0.66
H 4.71 -3.72 -0.45
SMILES: C[C@H]1C[C@H](C)[C@@]2(NC(=O)c3nccc4ccccc34)CC[C@@H]12

44
C19H22N2O
C -0.62 0.04 -2.90
H -1.51 -0.20 4.97
H 2.11 -4.48 3.10
C -1.07 -0.35 4.00
C -0.77 2.55 -2.38
H -1.12 2.67 -0.20
C 2.07 2.04 -1.87
C 0.00 -0.66 1.49
C 0.34 -1.64 2.48
H -0.37 -2.24 5.78
C -1.31 0.52 2.98
H 0.83 1.90 -3.55
H -2.13 -1.47 -3.20
H 1.61 -2.89 1.28
H -1.95 1.38 3.11
C 0.07 -2.39 4.81
C 0.89 -3.46 4.56
C 0.56 0.52 -2.06
H -0.30 0.04 -3.94
C -1.60 1.24 -2.65
H -2.21 1.01 -1.78
H -1.59 -1.33 -1.53
C -1.26 -1.30 -2.57
C 0.52 -0.73 0.06
O 1.10 -1.71 -0.39
C 1.46 -3.63 3.28
C 0.64 1.97 -2.47
H 2.79 2.69 -2.37
C 2.12 0.51 -2.19
H -0.33 1.05 -0.16
C 1.19 -2.76 2.26
H 2.43 0.33 -3.22
H -0.55 -2.12 -2.72
H -0.54 4.16 -0.95
H 2.66 -0.15 -1.52
C -0.23 -1.46 3.78
H -0.92 3.25 -3.20
H -2.21 3.64 -1.19
N 0.26 0.39 -0.64
C -1.18 3.29 -1.10
H -2.29 1.36 -3.49
N -0.78 0.37 1.74
H 2.09 2.22 -0.80
H 1.11 -4.16 5.35
SMILES: C[C@H]1C[C@@H](C)[C@H]2CC[C@]12NC(=O)c1nccc2ccccc12

44
C19H22N2O
C -2.45 1.27 2.30
H 0.43 -2.75 -1.50
C -0.70 1.59 0.42
H 0.24 4.05 -1.04
C 3.83 -2.68 1.57
H -1.47 4.18 -0.64
C -2.27 1.75 -1.48
N 0.34 0.63 0.72
H 3.94 -0.96 2.84
H 1.14 -4.94 -2.37
C 1.28 -3.26 -1.09
C 1.66 -1.36 0.54
N 2.35 -0.81 1.53
C -2.10 1.09 0.83
H -3.40 0.79 2.53
H 3.11 -6.10 -1.41
C -0.84 2.09 -1.05
C 3.51 -4.56 0.01
H -2.11 0.02 0.59
H -1.69 0.82 2.94
H -2.26 0.71 -1.83
H -3.22 2.82 0.15
O -0.27 -0.88 -0.84
H 4.38 -5.05 0.44
H -0.09 1.71 -1.74
C -0.32 3.02 0.86
H 0.72 3.09 1.15
C -0.60 3.54 -0.57
H 1.03 0.82 1.44
H -2.53 2.32 2.56
H -2.88 3.68 -2.26
C -2.84 2.64 -2.57
C 3.12 -3.30 0.52
H -0.93 3.45 1.65
C 1.69 -4.48 -1.56
C -3.04 1.78 -0.16
H -2.25 2.57 -3.48
H -3.86 2.33 -2.82
C 2.81 -5.14 -1.02
C 1.99 -2.63 -0.03
C 3.42 -1.46 2.03
H -4.01 1.29 -0.22
C 0.48 -0.53 0.06
H 4.69 -3.17 2.00
SMILES: C[C@H]1C[C@@H](C)[C@H]2CC[C@@]12NC(=O)c1nccc2ccccc12

26
C8H15ClO2
C -0.98 -1.37 1.36
C 0.89 0.41 1.17
C 0.14 1.40 -2.56
H -0.42 0.93 -3.37
C 0.07 0.55 -1.30
H 0.49 -0.44 -1.50
C -1.75 -0.90 -0.86
Cl -2.63 -1.59 2.08
H 1.32 1.12 1.89
C 1.87 -0.76 1.07
H -0.29 2.38 -2.37
C 0.80 1.21 -0.14
H -0.39 -0.02 2.84
C -0.47 0.01 1.76
H 1.82 1.46 -0.46
H 1.17 1.53 -2.88
H -1.22 0.76 1.51
H 2.86 -0.40 0.79
H 1.97 -1.27 2.02
H 1.55 -1.49 0.32
H -1.66 -1.41 -1.82
H -0.38 -2.15 1.83
O -1.31 0.42 -0.93
O -0.97 -1.70 0.01
H -2.78 -0.86 -0.53
H 0.29 2.15 0.06
SMILES: C[C@H]1C[C@H](C)OCO[C@H](Cl)C1

26
C8H15ClO2
C -0.76 -0.65 1.05
O -1.49 -0.36 -0.15
H -2.00 -2.34 1.54
H 1.05 2.09 -1.60
Cl 0.02 0.53 -3.71
H 1.74 -0.15 -2.27
O 0.14 -1.13 -1.66
H 0.89 3.17 0.71
C 0.69 0.07 -2.08
H 1.12 -0.27 1.96
H -0.52 -2.22 2.49
C 0.52 1.26 -1.15
H 1.25 -1.10 0.42
C -0.95 -2.09 1.49
C 0.59 2.22 1.14
H -0.44 -2.79 0.82
C 0.73 -0.30 0.94
H -0.53 1.53 -1.12
H 2.15 1.09 0.22
H 1.01 2.16 2.15
H -0.50 2.23 1.22
H -1.46 -2.18 -1.12
H -1.23 0.01 1.78
H -1.84 -0.71 -2.07
C -1.22 -1.12 -1.27
C 1.06 1.05 0.28
SMILES: C[C@H]1C[C@H](C)OCO[C@@H](Cl)C1